Calculated reaction thermochemistry (gas phase, 298.15 K, ±3 kJ/mol)

{"reaction": "C=CC(OC(=O)CN(C)C)[N+](=O)[O-] + methane, C → C=CC(OC=O)[N+](=O)[O-] + CCN(C)C", "type": "exchange of groups with methane", "delta_h_kj_per_mol": 39}